Tautomeric equilibria, computed (isolated molecules, 298.15 K, from a machine-learned potential, ±1.9 kJ/mol)

| tautomer A | tautomer B | ΔH (A to B) (kJ/mol) | ΔG (A to B) (kJ/mol) |
| --- | --- | --- | --- |
| OC(=CF)Nc1cccc(C(F)(F)F)c1 | O=C(CF)Nc1cccc(C(F)(F)F)c1 | -115 | -115 |
| OC(CF)=Nc1cccc(C(F)(F)F)c1 | O=C(CF)Nc1cccc(C(F)(F)F)c1 | -62 | -60 |
| C=C(O)Nc1cc(Br)n[nH]1 | CC(=O)Nc1cc(Br)n[nH]1 | -113 | -113 |
| C=C(O)N=C1CC(Br)=NN1 | CC(=O)Nc1cc(Br)n[nH]1 | -152 | -153 |
| CC(=O)N=c1cc(Br)[nH][nH]1 | CC(=O)Nc1cc(Br)n[nH]1 | -79 | -81 |
| CC(O)=Nc1cc(Br)[nH]n1 | CC(=O)Nc1cc(Br)n[nH]1 | -30 | -33 |
| OC=CCc1cccs1 | O=CCCc1cccs1 | -37 | -36 |